Conformers of CO[C@H]1NCC[C@H](OC(F)(F)F)[C@H]1[N+](=O)[O-] (computed, isolated molecules, atoms numbered as in the SMILES, hydrogens last, from a machine-learned potential, ±0.004 eV)

conformer: shape, energy above the lowest (eV)
1: C1-O2-C3-N4 67°; C6-C7-O8-C9 132°; C7-O8-C9-F10 178°; C7-C13-N14-O15 62°; O2 on C3 equatorial; O8 on C7 axial; N14 on C13 axial, 0.000
2: C1-O2-C3-N4 67°; C6-C7-O8-C9 95°; C7-O8-C9-F10 -177°; C7-C13-N14-O15 -171°, 0.079
3: C1-O2-C3-N4 162°; C6-C7-O8-C9 131°; C7-O8-C9-F10 179°; C7-C13-N14-O15 -130°; O2 on C3 equatorial; O8 on C7 axial; N14 on C13 axial, 0.104